## Electron affinities of radicals, calculated (isolated molecules, 298.15 K, ±0.5 kcal/mol)

radical,anion,electron affinity (kcal/mol)
[NH]CC=CCO[N+](=O)[O-],[NH-]CC=CCO[N+](=O)[O-],30.7
[NH]CCC=CCC=O,[NH-]CCC=CCC=O,28.0
NCCC=C[CH]C=O,NCCC=C[CH-]C=O,42.8
[NH]CCC=CCCN,[NH-]CCC=CCCN,27.4
[NH]CCC=CCCc1ccccc1,[NH-]CCC=CCCc1ccccc1,20.5
[NH]CCC=CCCl,[NH-]CCC=CCCl,27.3
[NH]CCC=CCF,[NH-]CCC=CCF,23.1
NCCC=CCOS([O])(=O)=O,NCCC=CCOS(=O)(=O)[O-],102.7
O=C([CH]C=CCCl)OO,O=C([CH-]C=CCCl)OO,57.3
[O]OC(=O)CC=CCCl,O=C(CC=CCCl)O[O-],63.0
O=C([CH]C=CC[N+](=O)[O-])OO,O=C([CH-]C=CC[N+](=O)[O-])OO,64.6
[O]OC(=O)CC=CC[N+](=O)[O-],O=C(CC=CC[N+](=O)[O-])O[O-],65.1
[O]C(=O)CC=CCC1CC1,O=C([O-])CC=CCC1CC1,80.8
O=C(O)[CH]C=CCC1CC1,O=C(O)[CH-]C=CCC1CC1,42.3
[O]S(=O)(=O)OCC=CCC(=O)O,O=C(O)CC=CCOS(=O)(=O)[O-],112.0
O=C[CH]C=CCC(=O)OO,O=C[CH-]C=CCC(=O)OO,52.8
O=CCC=C[CH]C(=O)OO,O=CCC=C[CH-]C(=O)OO,57.6
[O]OC(=O)CC=CCC=O,O=CCC=CCC(=O)O[O-],58.1